Computed conformers of CCO[C@@H]1CCN[C@@H](/C=N\O)[C@H]1B(O)O (isolated molecules, atoms numbered as in the SMILES, hydrogens last, ±0.1 kcal/mol):

conformer: shape | relative energy (kcal/mol)
1: C1-C2-O3-C4 173°; C2-O3-C4-C5 -162°; N7-C8-C9-N10 32°; C9-N10-O11-H29 -16°; C8-C12-B13-O14 -3°; O3 on C4 axial; C9 on C8 equatorial; B13 on C12 axial; hydrogen bond O11-H···N7 1.73 Å; hydrogen bond O14-H···O11 1.78 Å | 0.00
2: C1-C2-O3-C4 -85°; C2-O3-C4-C5 -82°; N7-C8-C9-N10 -151°; C9-N10-O11-H29 -178°; C8-C12-B13-O14 83°; O3 on C4 equatorial; C9 on C8 axial; B13 on C12 equatorial | 3.71
3: C1-C2-O3-C4 -176°; C2-O3-C4-C5 -72°; N7-C8-C9-N10 -154°; C9-N10-O11-H29 178°; C8-C12-B13-O14 71° | 11.18